# Calculated reaction thermochemistry (isolated molecules, 298.15 K, from a machine-learned potential, ±0.8 kcal/mol)

| reaction | type | reaction enthalpy (kcal/mol) |
| --- | --- | --- |
| O=C(CCc1ccccc1)CC(O)CCl = O=C(C=CCCl)CCc1ccccc1 + O | loss of water | 12.9 |
| O=C(CCl)CCO + O = OCCC(O)(O)CCl | hydration of the carbonyl group | -8.2 |
| O=C(CF)CC(O)C1CO1 + CN = CN=C(CF)CC(O)C1CO1 + O | imine formation with methylamine | -0.8 |
| O=C(CO)CC(O)S = O=C(C=CS)CO + O | loss of water | 8.0 |
| O=C(CS)CC(O)c1ccncc1 + C = CCC(=O)CS + OCc1ccncc1 | exchange of groups with methane | 8.2 |
| O=C(CS)CCO + C = CCS + O=CCCO | exchange of groups with methane | 9.1 |
| O=C(Cc1ccc(Cl)cc1)CC(O)B(O)O = O=C(C=CB(O)O)Cc1ccc(Cl)cc1 + O | loss of water | 9.2 |
| O=C(Cc1ccc([N+](=O)[O-])cc1)CC(O)CO + ClCl = O=C(Cc1ccc([N+](=O)[O-])c(Cl)c1)CC(O)CO + Cl | chlorination of the aromatic ring | -21.1 |
| O=C(Cc1ccco1)CC(O)[N+](=O)[O-] + CO = COC(O)(Cc1ccco1)CC(O)[N+](=O)[O-] | addition of methanol to the carbonyl group | -9.7 |
| O=C(Cc1cccs1)CC(O)C(=O)O + O[N+](=O)[O-] = O=C(Cc1sccc1[N+](=O)[O-])CC(O)C(=O)O + O | nitration of the aromatic ring with nitric acid | -30.1 |
| O=C(O)CC(=O)CC(O)Cc1ccccc1 + O[N+](=O)[O-] = O=C(O)CC(=O)CC(O)Cc1ccccc1[N+](=O)[O-] + O | nitration of the aromatic ring with nitric acid | -28.8 |
| O=C(O)CCC(=O)CC(O)c1ccccc1 + ClCl = O=C(O)CCC(=O)C(Cl)C(O)c1ccccc1 + Cl | chlorination of a saturated carbon | -26.8 |